**Electron affinities of radicals (computed, gas phase, 298.15 K, machine-learned potential, ±0.02 eV)**

radical             anion                electron affinity (eV)
[CH2]S(=O)c1ncccn1  [CH2-]S(=O)c1ncccn1  1.937